## Bond dissociation enthalpy by substituent (calculated, gas phase, 298.15 K, ±2 kJ/mol)

substituent	molecule	product	bond dissociation enthalpy (kJ/mol)
hydroxy	OCCOc1ccccc1	[CH2]O + [CH2]Oc1ccccc1	360.3
cyano	N#CCCOc1ccccc1	[CH2]C#N + [CH2]Oc1ccccc1	337.9
phenyl	c1ccc(CCOc2ccccc2)cc1	[CH2]c1ccccc1 + [CH2]Oc1ccccc1	319.4
4-fluorophenyl	Fc1ccc(CCOc2ccccc2)cc1	[CH2]c1ccc(F)cc1 + [CH2]Oc1ccccc1	319.4
chloro	ClCCOc1ccccc1	[CH2]Cl + [CH2]Oc1ccccc1	360.3
methoxy	COCCOc1ccccc1	[CH2]OC + [CH2]Oc1ccccc1	351.8
propargyl	C#CCCCOc1ccccc1	C#CC[CH2] + [CH2]Oc1ccccc1	374.8
methyl	CCCOc1ccccc1	[CH2]C + [CH2]Oc1ccccc1	367.2
H	CCOc1ccccc1	[CH3] + [CH2]Oc1ccccc1	371.2
chloromethyl	ClCCCOc1ccccc1	[CH2]CCl + [CH2]Oc1ccccc1	370.0

substituent	molecule	product	bond dissociation enthalpy (kJ/mol)
amino	NCC(=O)C(=O)CCCl	NCC(=O)C(=O)[CH]CCl + [H]	383.1
cyano	N#CCC(=O)C(=O)CCCl	N#CCC(=O)C(=O)[CH]CCl + [H]	382.7
4-methoxyphenyl	COc1ccc(CC(=O)C(=O)CCCl)cc1	COc1ccc(CC(=O)C(=O)[CH]CCl)cc1 + [H]	385.0
H	CC(=O)C(=O)CCCl	CC(=O)C(=O)[CH]CCl + [H]	383.6
acetyl	CC(=O)CC(=O)C(=O)CCCl	CC(=O)CC(=O)C(=O)[CH]CCl + [H]	384.8
dimethylphosphino	CP(C)CC(=O)C(=O)CCCl	CP(C)CC(=O)C(=O)[CH]CCl + [H]	385.5
carboxy	O=C(O)CC(=O)C(=O)CCCl	O=C(O)CC(=O)C(=O)[CH]CCl + [H]	385.2

substituent	molecule	product	bond dissociation enthalpy (kJ/mol)
ethyl	CCc1cccc(NCOC)c1	CCc1c[c]cc(NCOC)c1 + [H]	469.7
tert-butyl	COCNc1cccc(C(C)(C)C)c1	COCNc1c[c]cc(C(C)(C)C)c1 + [H]	469.1
bromo	COCNc1cccc(Br)c1	COCNc1c[c]cc(Br)c1 + [H]	470.5
hydroxy	COCNc1cccc(O)c1	COCNc1c[c]cc(O)c1 + [H]	470.7
benzyl	COCNc1cccc(Cc2ccccc2)c1	COCNc1c[c]cc(Cc2ccccc2)c1 + [H]	469.7
chloro	COCNc1cccc(Cl)c1	COCNc1c[c]cc(Cl)c1 + [H]	471.0
nitro	COCNc1cccc([N+](=O)[O-])c1	COCNc1c[c]cc([N+](=O)[O-])c1 + [H]	473.4
fluoro	COCNc1cccc(F)c1	COCNc1c[c]cc(F)c1 + [H]	471.9
methyl	COCNc1cccc(C)c1	COCNc1c[c]cc(C)c1 + [H]	469.7
trifluoromethyl	COCNc1cccc(C(F)(F)F)c1	COCNc1c[c]cc(C(F)(F)F)c1 + [H]	472.6
isopropyl	COCNc1cccc(C(C)C)c1	COCNc1c[c]cc(C(C)C)c1 + [H]	469.5
carboxy	COCNc1cccc(C(=O)O)c1	COCNc1c[c]cc(C(=O)O)c1 + [H]	471.7
aminomethyl	COCNc1cccc(CN)c1	COCNc1c[c]cc(CN)c1 + [H]	469.7
acetamido	COCNc1cccc(NC(C)=O)c1	COCNc1c[c]cc(NC(C)=O)c1 + [H]	471.4
vinyl	C=Cc1cccc(NCOC)c1	C=Cc1c[c]cc(NCOC)c1 + [H]	470.6
H	COCNc1ccccc1	COCNc1c[c]ccc1 + [H]	469.9
formyl	COCNc1cccc(C=O)c1	COCNc1c[c]cc(C=O)c1 + [H]	471.6
cyano	COCNc1cccc(C#N)c1	COCNc1c[c]cc(C#N)c1 + [H]	473.0
phenyl	COCNc1cccc(-c2ccccc2)c1	COCNc1c[c]cc(-c2ccccc2)c1 + [H]	470.3
methoxy	COCNc1cccc(OC)c1	COCNc1c[c]cc(OC)c1 + [H]	470.3
acetyl	COCNc1cccc(C(C)=O)c1	COCNc1c[c]cc(C(C)=O)c1 + [H]	471.0
ethynyl	C#Cc1cccc(NCOC)c1	C#Cc1c[c]cc(NCOC)c1 + [H]	471.3
methoxycarbonyl	COCNc1cccc(C(=O)OC)c1	COCNc1c[c]cc(C(=O)OC)c1 + [H]	470.0
carbamoyl	COCNc1cccc(C(N)=O)c1	COCNc1c[c]cc(C(N)=O)c1 + [H]	471.0
dimethylamino	COCNc1cccc(N(C)C)c1	COCNc1c[c]cc(N(C)C)c1 + [H]	468.7
hydroxymethyl	COCNc1cccc(CO)c1	COCNc1c[c]cc(CO)c1 + [H]	470.2
cyclopropyl	COCNc1cccc(C2CC2)c1	COCNc1c[c]cc(C2CC2)c1 + [H]	469.3
methylthio	COCNc1cccc(SC)c1	COCNc1c[c]cc(SC)c1 + [H]	470.0
methylsulfonyl	COCNc1cccc(S(C)(=O)=O)c1	COCNc1c[c]cc(S(C)(=O)=O)c1 + [H]	472.0
mercapto	COCNc1cccc(S)c1	COCNc1c[c]cc(S)c1 + [H]	470.7
acetoxy	COCNc1cccc(OC(C)=O)c1	COCNc1c[c]cc(OC(C)=O)c1 + [H]	471.8
amino	COCNc1cccc(N)c1	COCNc1c[c]cc(N)c1 + [H]	469.8